Calculated electron affinities of radicals (isolated molecules, 298.15 K, ±0.6 kcal/mol)

radical                anion                   electron affinity (kcal/mol)
COc1ccc(C(C[O])CO)cc1  COc1ccc(C(C[O-])CO)cc1  63.6